Distorted molecules, calculated positions (Å), displacements from the relaxed shape (Å), forces (eV/Å, ±0.009) and work on the way back, half of force times distance (eV). Atoms in the order of the SMILES, hydrogens last

# C=C[C@H]1O[C@H]1[SiH3]

atom x y z dx dy dz Fx Fy Fz work
C1 -0.465 -1.476 -2.021 0.067 -0.051 0.034 2.527 4.888 -1.879 0.072
C2 0.030 -0.610 -1.123 -0.059 0.075 0.015 -0.412 -1.507 1.301 0.035
C3 -0.067 -0.909 0.432 -0.039 0.051 0.128 -1.278 -5.373 -9.562 0.724
O4 1.128 -0.824 1.094 -0.015 -0.047 -0.006 1.235 -0.471 1.267 0.002
C5 -0.043 -0.046 1.400 -0.052 -0.136 0.057 6.665 10.911 -5.644 1.076
Si6 0.322 2.021 1.028 0.045 0.105 -0.006 -3.077 -2.752 3.452 0.224
H7 -0.534 -1.271 -3.097 -0.085 -0.066 0.012 1.068 0.416 0.293 0.057
H8 -1.156 -2.126 -1.885 -0.015 0.147 -0.116 -3.895 -4.762 2.102 0.443
H9 0.627 0.186 -1.513 -0.083 0.034 -0.084 0.385 0.560 0.341 0.021
H10 -0.632 -1.841 0.542 -0.049 0.019 -0.010 0.194 0.055 0.144 0.005
H11 -0.456 -0.206 2.163 0.066 -0.037 -0.095 -5.686 -2.438 11.164 0.673
H12 -1.117 2.514 0.848 -0.081 -0.072 -0.092 1.004 0.175 0.212 0.057
H13 1.037 2.131 -0.098 -0.003 0.003 0.109 1.744 0.323 -2.796 0.155
H14 1.097 2.554 2.200 0.074 0.074 0.027 -0.475 -0.027 -0.393 0.024

Sum of the work: 3.566 eV. Energy above the relaxed shape: 3.307 eV

# CC(C)CC(=N)C(C)C

atom x y z dx dy dz Fx Fy Fz work
C1 0.006 1.050 2.183 -0.145 0.098 0.001 13.862 -0.995 3.554 1.052
C2 1.145 0.606 0.981 0.041 0.081 -0.092 -3.321 -6.031 8.938 0.723
C3 2.453 0.509 1.715 -0.087 0.020 0.133 2.285 1.384 -5.337 0.440
C4 0.719 -0.842 0.556 0.004 0.005 0.049 -0.354 5.307 -6.931 0.157
C5 -0.625 -0.789 -0.274 -0.002 0.040 -0.090 -1.495 -2.777 4.317 0.248
N6 -1.689 -1.356 0.269 0.000 0.002 -0.003 -0.027 4.285 -7.772 -0.016
C7 -0.771 -0.103 -1.538 -0.080 0.010 -0.018 4.626 2.326 -2.435 0.151
C8 -1.731 1.037 -1.468 0.010 0.045 0.028 -0.070 -1.669 -4.319 0.098
C9 -1.000 -1.025 -2.787 -0.010 0.097 -0.161 -1.161 -7.411 14.025 1.483
H10 0.437 2.062 2.545 0.020 0.123 -0.015 -1.142 -1.679 -0.210 0.113
H11 -0.839 1.080 1.874 0.044 0.094 0.036 -10.454 0.438 -3.620 0.275
H12 0.203 0.193 2.978 0.000 -0.057 -0.039 -0.733 2.049 -1.368 0.032
H13 1.011 1.145 0.200 -0.034 -0.111 -0.062 0.115 4.057 -4.839 0.077
H14 2.781 -0.297 2.312 0.138 -0.045 -0.065 -0.797 -0.631 1.367 0.085
H15 3.118 0.272 0.782 -0.118 0.046 -0.003 -0.289 0.411 1.352 -0.024
H16 2.801 1.504 1.945 -0.035 0.048 -0.041 0.203 0.047 0.958 0.022
H17 0.657 -1.593 1.155 -0.043 -0.013 -0.164 -0.410 -4.018 4.651 0.346
H18 1.453 -1.152 -0.198 -0.023 0.011 0.014 0.272 -0.022 -0.020 0.003
H19 -1.513 -1.780 1.044 -0.008 0.035 -0.120 1.617 -3.165 6.209 0.434
H20 0.266 0.426 -1.650 -0.022 0.092 0.064 -1.233 -1.018 -0.307 0.043
H21 -1.838 1.511 -2.474 -0.057 0.013 -0.014 0.328 -0.046 0.916 0.016
H22 -1.586 1.686 -0.722 -0.064 -0.049 0.007 0.658 2.465 2.703 0.072
H23 -2.577 0.482 -1.338 0.142 -0.080 -0.055 -3.159 -0.648 0.718 0.218
H24 -0.238 -1.912 -2.701 0.004 0.002 -0.042 -1.119 1.478 -0.009 0.001
H25 -1.954 -1.546 -2.426 0.008 0.035 0.020 0.768 0.780 -1.741 0.001
H26 -0.840 -0.685 -3.593 0.168 -0.056 0.004 1.027 5.083 -10.803 0.078

Sum of the work: 6.130 eV. Energy above the relaxed shape: 5.849 eV